Electron affinities of radicals, calculated (isolated molecules, 298.15 K, from a machine-learned potential, ±2 kJ/mol):

radical: anion; electron affinity (kJ/mol)
COC(=O)[C](O)C(C)O: COC(=O)[C-](O)C(C)O; 142.2
CNC1([CH]C(N)=O)CCCC1N: CNC1([CH-]C(N)=O)CCCC1N; 170.1
[CH2]C(=O)NC1CCN(CC)C(=O)C1: [CH2-]C(=O)NC1CCN(CC)C(=O)C1; 175.5
CCN1CCC(NC(C)=O)[CH]C1=O: CCN1CCC(NC(C)=O)[CH-]C1=O; 177.7
[CH2]C(=O)CC(OC(C)=O)C(C)(C)C: [CH2-]C(=O)CC(OC(C)=O)C(C)(C)C; 200.9
C=CCOC([CH]C(=O)O)C=C: C=CCOC(C=C)[CH-]C(=O)O; 204.0
[CH2]C(=O)OC(CC(C)=O)C(C)(C)C: [CH2-]C(=O)OC(CC(C)=O)C(C)(C)C; 210.9
O=C[C]1CCN(Br)C(=O)C1: O=C[C-]1CCN(Br)C(=O)C1; 217.3
O=CC1[CH]C(=O)N(Br)CC1: O=CC1[CH-]C(=O)N(Br)CC1; 224.5
CC(=O)[CH]C(OC(C)=O)C(C)(C)C: CC(=O)[CH-]C(OC(C)=O)C(C)(C)C; 230.1
COC(=O)C(O)C(C)[O]: COC(=O)C(O)C(C)[O-]; 269.3
COC(=O)C([O])C(C)O: COC(=O)C([O-])C(C)O; 277.1
CNC1(CC([NH])=O)CCCC1N: CNC1(CC([NH-])=O)CCCC1N; 282.6
CC(C)C1CC1(OCC(C)(C)C#N)C(=O)[N]c1ccoc1: CC(C)C1CC1(OCC(C)(C)C#N)C(=O)[N-]c1ccoc1; 287.5
CCN1CCC([N]C(C)=O)CC1=O: CCN1CCC([N-]C(C)=O)CC1=O; 294.4
N#CC(N)(C[S])C(=O)O: N#CC(N)(C[S-])C(=O)O; 306.8
[NH]C(=O)c1cccc2ccc3ccccc3c12: [NH-]C(=O)c1cccc2ccc3ccccc3c12; 310.5
C=CCOC(C=C)CC([O])=O: C=CCOC(C=C)CC(=O)[O-]; 345.8
N#CC(N)(CS)C([O])=O: N#CC(N)(CS)C(=O)[O-]; 436.0